## Bonds broken and formed, calculated (isolated molecules, 298.15 K, bond dissociation enthalpies in kcal/mol, ±0.7 kcal/mol)

C=C(C)CC(OC(C)=O)c1ccc(OC)cc1 + chloromethane (CCl) → methane (C) + C=C(CCl)CC(OC(C)=O)c1ccc(OC)cc1: ΔH -3.4 kcal/mol
  broken: H-C in C=C(C)CC(OC(C)=O)c1ccc(OC)cc1 88.7, C-Cl in chloromethane (CCl) 83.6
  formed: H-C in methane (C) 104.7, C-Cl in C=C(CCl)CC(OC(C)=O)c1ccc(OC)cc1 71.0